**Bond dissociation enthalpies of CC(=O)C(=O)CC(F)F, calculated (gas phase, 298.15 K, machine-learned potential, ±2 kJ/mol)**

bond: radicals formed | bond dissociation enthalpy (kJ/mol)
- C-C: C[C]=O + O=[C]CC(F)F | 311.5
- C-C: CC(=O)[C]=O + [CH2]C(F)F | 352.7
- C-C: [CH3] + O=[C]C(=O)CC(F)F | 359.1
- C-C: [CH2]C(=O)C(C)=O + F[CH]F | 362.7
- C-H: [CH2]C(=O)C(=O)CC(F)F + [H] | 398.0
- C-H: CC(=O)C(=O)[CH]C(F)F + [H] | 398.1
- C-H: CC(=O)C(=O)C[C](F)F + [H] | 427.4
- C-F: CC(=O)C(=O)C[CH]F + [F] | 503.0